# Computed bond lengths and angles (gas phase, atoms numbered as in the SMILES, hydrogens last)

## CC(=O)N[C@H]1CC[C@H](C(F)(F)F)C[C@H]1C(F)(F)F

{"bond": "C1-C2", "length_angstrom": 1.506}
{"bond": "C2=O3", "length_angstrom": 1.219}
{"bond": "C2-N4", "length_angstrom": 1.362}
{"bond": "N4-C5", "length_angstrom": 1.447}
{"bond": "C5-C6", "length_angstrom": 1.524}
{"bond": "C6-C7", "length_angstrom": 1.524}
{"bond": "C7-C8", "length_angstrom": 1.527}
{"bond": "C8-C9", "length_angstrom": 1.509}
{"bond": "C9-F10", "length_angstrom": 1.339}
{"bond": "C9-F11", "length_angstrom": 1.339}
{"bond": "C9-F12", "length_angstrom": 1.341}
{"bond": "C8-C13", "length_angstrom": 1.528}
{"bond": "C13-C14", "length_angstrom": 1.531}
{"bond": "C14-C15", "length_angstrom": 1.517}
{"bond": "C15-F16", "length_angstrom": 1.339}
{"bond": "C15-F17", "length_angstrom": 1.338}
{"bond": "C15-F18", "length_angstrom": 1.347}
{"bond": "C14-C5", "length_angstrom": 1.543}

{"angle": "C1-C2-O3", "value_degrees": 122.5}
{"angle": "C1-C2-N4", "value_degrees": 115.8}
{"angle": "O3-C2-N4", "value_degrees": 121.6}
{"angle": "C2-N4-C5", "value_degrees": 120.5}
{"angle": "N4-C5-C6", "value_degrees": 109.9}
{"angle": "N4-C5-C14", "value_degrees": 113.7}
{"angle": "C6-C5-C14", "value_degrees": 113.7}
{"angle": "C5-C6-C7", "value_degrees": 111.5}
{"angle": "C6-C7-C8", "value_degrees": 111.0}
{"angle": "C7-C8-C9", "value_degrees": 110.8}
{"angle": "C7-C8-C13", "value_degrees": 110.6}
{"angle": "C9-C8-C13", "value_degrees": 110.2}
{"angle": "C8-C9-F10", "value_degrees": 111.7}
{"angle": "C8-C9-F11", "value_degrees": 111.6}

## CC(=O)N[C@H]1CC[C@H](C(F)(F)F)C[C@@H]1C(F)(F)F

{"bond": "C1-C2", "length_angstrom": 1.507}
{"bond": "C2=O3", "length_angstrom": 1.220}
{"bond": "C2-N4", "length_angstrom": 1.362}
{"bond": "N4-C5", "length_angstrom": 1.456}
{"bond": "C5-C6", "length_angstrom": 1.528}
{"bond": "C6-C7", "length_angstrom": 1.521}
{"bond": "C7-C8", "length_angstrom": 1.524}
{"bond": "C8-C9", "length_angstrom": 1.509}
{"bond": "C9-F10", "length_angstrom": 1.341}
{"bond": "C9-F11", "length_angstrom": 1.339}
{"bond": "C9-F12", "length_angstrom": 1.339}
{"bond": "C8-C13", "length_angstrom": 1.525}
{"bond": "C13-C14", "length_angstrom": 1.531}
{"bond": "C14-C15", "length_angstrom": 1.515}
{"bond": "C15-F16", "length_angstrom": 1.345}
{"bond": "C15-F17", "length_angstrom": 1.339}
{"bond": "C15-F18", "length_angstrom": 1.338}
{"bond": "C14-C5", "length_angstrom": 1.540}

{"angle": "C1-C2-O3", "value_degrees": 122.1}
{"angle": "C1-C2-N4", "value_degrees": 115.4}
{"angle": "O3-C2-N4", "value_degrees": 122.5}
{"angle": "C2-N4-C5", "value_degrees": 123.1}
{"angle": "N4-C5-C6", "value_degrees": 110.8}
{"angle": "N4-C5-C14", "value_degrees": 113.6}
{"angle": "C6-C5-C14", "value_degrees": 110.6}
{"angle": "C5-C6-C7", "value_degrees": 111.8}
{"angle": "C6-C7-C8", "value_degrees": 109.8}
{"angle": "C7-C8-C9", "value_degrees": 111.3}
{"angle": "C7-C8-C13", "value_degrees": 110.6}
{"angle": "C9-C8-C13", "value_degrees": 110.7}
{"angle": "C8-C9-F10", "value_degrees": 112.2}
{"angle": "C8-C9-F11", "value_degrees": 111.5}

## CSCNCCN

{"bond": "C1-S2", "length_angstrom": 1.800}
{"bond": "S2-C3", "length_angstrom": 1.809}
{"bond": "C3-N4", "length_angstrom": 1.443}
{"bond": "N4-C5", "length_angstrom": 1.451}
{"bond": "C5-C6", "length_angstrom": 1.515}
{"bond": "C6-N7", "length_angstrom": 1.465}

{"angle": "C1-S2-C3", "value_degrees": 98.6}
{"angle": "S2-C3-N4", "value_degrees": 112.9}
{"angle": "C3-N4-C5", "value_degrees": 114.1}
{"angle": "N4-C5-C6", "value_degrees": 109.6}
{"angle": "C5-C6-N7", "value_degrees": 109.6}

## C[Si](C)(C)[C@H]1CC[C@@H]1C(F)(F)F

{"bond": "C1-Si2", "length_angstrom": 1.867}
{"bond": "Si2-C3", "length_angstrom": 1.871}
{"bond": "Si2-C4", "length_angstrom": 1.867}
{"bond": "Si2-C5", "length_angstrom": 1.875}
{"bond": "C5-C6", "length_angstrom": 1.558}
{"bond": "C6-C7", "length_angstrom": 1.545}
{"bond": "C7-C8", "length_angstrom": 1.545}
{"bond": "C8-C9", "length_angstrom": 1.498}
{"bond": "C9-F10", "length_angstrom": 1.342}
{"bond": "C9-F11", "length_angstrom": 1.341}
{"bond": "C9-F12", "length_angstrom": 1.341}
{"bond": "C8-C5", "length_angstrom": 1.555}

{"angle": "C1-Si2-C3", "value_degrees": 109.7}
{"angle": "C1-Si2-C4", "value_degrees": 110.6}
{"angle": "C1-Si2-C5", "value_degrees": 108.6}
{"angle": "C3-Si2-C4", "value_degrees": 109.8}
{"angle": "C3-Si2-C5", "value_degrees": 109.3}
{"angle": "C4-Si2-C5", "value_degrees": 108.8}
{"angle": "Si2-C5-C6", "value_degrees": 115.8}
{"angle": "Si2-C5-C8", "value_degrees": 114.7}
{"angle": "C6-C5-C8", "value_degrees": 88.9}
{"angle": "C5-C6-C7", "value_degrees": 89.4}
{"angle": "C6-C7-C8", "value_degrees": 89.8}
{"angle": "C7-C8-C9", "value_degrees": 113.6}
{"angle": "C7-C8-C5", "value_degrees": 89.5}
{"angle": "C9-C8-C5", "value_degrees": 113.5}

## NC[C@]1(C[C@H]2CCS[C@H]2/C=N\O)[C@@H](S(N)(=O)=O)CCC[C@H]1O

{"bond": "N1-C2", "length_angstrom": 1.477}
{"bond": "C2-C3", "length_angstrom": 1.547}
{"bond": "C3-C4", "length_angstrom": 1.557}
{"bond": "C4-C5", "length_angstrom": 1.541}
{"bond": "C5-C6", "length_angstrom": 1.528}
{"bond": "C6-C7", "length_angstrom": 1.519}
{"bond": "C7-S8", "length_angstrom": 1.827}
{"bond": "S8-C9", "length_angstrom": 1.834}
{"bond": "C9-C10", "length_angstrom": 1.493}
{"bond": "C10=N11", "length_angstrom": 1.276}
{"bond": "N11-O12", "length_angstrom": 1.419}
{"bond": "C3-C13", "length_angstrom": 1.553}
{"bond": "C13-S14", "length_angstrom": 1.815}
{"bond": "S14-N15", "length_angstrom": 1.633}
{"bond": "S14=O16", "length_angstrom": 1.433}
{"bond": "S14=O17", "length_angstrom": 1.431}
{"bond": "C13-C18", "length_angstrom": 1.531}
{"bond": "C18-C19", "length_angstrom": 1.520}
{"bond": "C19-C20", "length_angstrom": 1.518}
{"bond": "C20-C21", "length_angstrom": 1.513}
{"bond": "C21-O22", "length_angstrom": 1.411}
{"bond": "C21-C3", "length_angstrom": 1.562}
{"bond": "C9-C5", "length_angstrom": 1.539}

{"angle": "N1-C2-C3", "value_degrees": 114.0}
{"angle": "C2-C3-C4", "value_degrees": 116.0}
{"angle": "C2-C3-C13", "value_degrees": 106.7}
{"angle": "C2-C3-C21", "value_degrees": 106.1}
{"angle": "C4-C3-C13", "value_degrees": 110.8}
{"angle": "C4-C3-C21", "value_degrees": 109.4}
{"angle": "C13-C3-C21", "value_degrees": 107.4}
{"angle": "C3-C4-C5", "value_degrees": 118.2}
{"angle": "C4-C5-C6", "value_degrees": 113.6}
{"angle": "C4-C5-C9", "value_degrees": 113.9}
{"angle": "C6-C5-C9", "value_degrees": 105.7}
{"angle": "C5-C6-C7", "value_degrees": 106.6}
{"angle": "C6-C7-S8", "value_degrees": 105.7}
{"angle": "C7-S8-C9", "value_degrees": 94.5}

## NC[C@]1(C[C@H]2CCS[C@@H]2/C=N/O)[C@@H](S(N)(=O)=O)CCC[C@H]1O

{"bond": "N1-C2", "length_angstrom": 1.463}
{"bond": "C2-C3", "length_angstrom": 1.550}
{"bond": "C3-C4", "length_angstrom": 1.541}
{"bond": "C4-C5", "length_angstrom": 1.536}
{"bond": "C5-C6", "length_angstrom": 1.528}
{"bond": "C6-C7", "length_angstrom": 1.520}
{"bond": "C7-S8", "length_angstrom": 1.820}
{"bond": "S8-C9", "length_angstrom": 1.833}
{"bond": "C9-C10", "length_angstrom": 1.488}
{"bond": "C10=N11", "length_angstrom": 1.274}
{"bond": "N11-O12", "length_angstrom": 1.405}
{"bond": "C3-C13", "length_angstrom": 1.559}
{"bond": "C13-S14", "length_angstrom": 1.800}
{"bond": "S14-N15", "length_angstrom": 1.647}
{"bond": "S14=O16", "length_angstrom": 1.428}
{"bond": "S14=O17", "length_angstrom": 1.440}
{"bond": "C13-C18", "length_angstrom": 1.535}
{"bond": "C18-C19", "length_angstrom": 1.525}
{"bond": "C19-C20", "length_angstrom": 1.522}
{"bond": "C20-C21", "length_angstrom": 1.530}
{"bond": "C21-O22", "length_angstrom": 1.415}
{"bond": "C21-C3", "length_angstrom": 1.554}
{"bond": "C9-C5", "length_angstrom": 1.544}

{"angle": "N1-C2-C3", "value_degrees": 113.1}
{"angle": "C2-C3-C4", "value_degrees": 109.8}
{"angle": "C2-C3-C13", "value_degrees": 106.3}
{"angle": "C2-C3-C21", "value_degrees": 106.6}
{"angle": "C4-C3-C13", "value_degrees": 111.0}
{"angle": "C4-C3-C21", "value_degrees": 110.2}
{"angle": "C13-C3-C21", "value_degrees": 112.7}
{"angle": "C3-C4-C5", "value_degrees": 115.1}
{"angle": "C4-C5-C6", "value_degrees": 111.5}
{"angle": "C4-C5-C9", "value_degrees": 110.5}
{"angle": "C6-C5-C9", "value_degrees": 106.4}
{"angle": "C5-C6-C7", "value_degrees": 106.3}
{"angle": "C6-C7-S8", "value_degrees": 105.0}
{"angle": "C7-S8-C9", "value_degrees": 94.6}